Computed reaction enthalpies from bond strengths (gas phase, 298.15 K, bond dissociation enthalpies in kcal/mol, ±0.5 kcal/mol)

O=NOC1CCCC1 + S → SC1CCCC1 + O=NO; broken C-O in O=NOC1CCCC1 59.0, S-H in S 90.9; formed C-S in SC1CCCC1 71.6, O-H in O=NO 78.9; ΔH 149.9 - 150.5 = -0.6 kcal/mol

SC1CCCC1Cl + S → SC1CCC(Cl)C1S + [H][H]; broken C-H in SC1CCCC1Cl 96.0, S-H in S 90.9; formed C-S in SC1CCC(Cl)C1S 70.6, H-H in [H][H] 104.1; ΔH 186.9 - 174.7 = 12.2 kcal/mol